# Computed reaction thermochemistry (gas phase, 298.15 K, ±0.6 kcal/mol)

reaction: heat of reaction (kcal/mol)
- C#CCNCC(=O)O -> C#CCNC + carbon dioxide, O=C=O: -6.1
- C#CCNCC(=O)O + methylamine, CN -> C#CCNCC(=O)NC + water, O: -8.4
- C#CCNCC(=O)O + methane, C -> C#CCNCC + formic acid, O=CO: 8.5
- C#CCNCC(=O)O + chlorine, ClCl -> C#CCNC(Cl)C(=O)O + hydrogen chloride, Cl: -29.4
- C#CCNCC(=O)O + methane, C -> acetylene, C#C + CCNCC(=O)O: 5.0
- C#CCNCC(=O)O + chlorine, ClCl -> C#CC(Cl)NCC(=O)O + hydrogen chloride, Cl: -31.1
- C#CCNCC(=O)O + methanol, CO -> C#CCNCC(=O)OC + water, O: -4.8
- C#CCNCC(=O)O + hydrogen, [H][H] -> C=CCNCC(=O)O: -40.9